**Computed bonds broken and formed (gas phase, 298.15 K, bond dissociation enthalpies in kcal/mol, machine-learned potential, ±0.5 kcal/mol)**

Cc1coc(C(F)(F)F)n1 + water, O -> methanol, CO + FC(F)(F)c1ncco1
Broken: C-C in Cc1coc(C(F)(F)F)n1 112.9, O-H in water, O 118.6
Formed: C-O in methanol, CO 91.8, C-H in FC(F)(F)c1ncco1 119.9
ΔH = 231.5 - 211.7 = 19.8 kcal/mol

CC(CF)N=[N+]=[N-] + hydrogen chloride, Cl -> FCCl + CCN=[N+]=[N-]
Broken: C-C in CC(CF)N=[N+]=[N-] 82.6, Cl-H in hydrogen chloride, Cl 103.0
Formed: C-Cl in FCCl 84.9, C-H in CCN=[N+]=[N-] 90.1
ΔH = 185.6 - 175.0 = 10.6 kcal/mol

S=CCOc1ccccc1 + methane, C -> CC(=S)COc1ccccc1 + hydrogen, [H][H]
Broken: C-H in S=CCOc1ccccc1 92.0, C-H in methane, C 104.7
Formed: C-C in CC(=S)COc1ccccc1 86.8, H-H in hydrogen, [H][H] 104.1
ΔH = 196.7 - 190.9 = 5.8 kcal/mol